Calculated deprotonation enthalpies (gas phase, 298.15 K, ±0.4 kcal/mol)

CC(C)(C#N)CN:

| ion formed | atom | deprotonation enthalpy (kcal/mol) |
| --- | --- | --- |
| CC(C)(C#N)C[NH-] | N | 381.2 |

CC(C)(C#N)CO:

| ion formed | atom | deprotonation enthalpy (kcal/mol) |
| --- | --- | --- |
| CC(C)(C#N)C[O-] | O | 360.5 |

CC(C)(C#N)CS(C)(=O)=O:

| ion formed | atom | deprotonation enthalpy (kcal/mol) |
| --- | --- | --- |
| CC(C)(C#N)[CH-]S(C)(=O)=O | C | 354.7 |
| [CH2-]S(=O)(=O)CC(C)(C)C#N | C | 356.8 |

CC(C)(C)C(=O)O:

| ion formed | atom | deprotonation enthalpy (kcal/mol) |
| --- | --- | --- |
| CC(C)(C)C(=O)[O-] | O | 344.7 |